**Conformers, computed (gas phase, atoms numbered as in the SMILES, hydrogens last, machine-learned potential, ±0.1 kcal/mol)**

COP(=O)(OC)OC/C=C\CC(C)(C)C

conformer,shape,relative energy (kcal/mol)
1,C1-O2-P3-O4 51°; O2-P3-O5-C6 168°; O2-P3-O7-C8 60°; P3-O7-C8-C9 111°; O7-C8-C9-C10 -120°,0.00
2,C1-O2-P3-O4 -45°; O2-P3-O5-C6 84°; O2-P3-O7-C8 -172°; P3-O7-C8-C9 166°; O7-C8-C9-C10 130°,0.02
3,C1-O2-P3-O4 40°; O2-P3-O5-C6 -70°; O2-P3-O7-C8 -62°; P3-O7-C8-C9 81°; O7-C8-C9-C10 -140°,0.60
4,C1-O2-P3-O4 -50°; O2-P3-O5-C6 -170°; O2-P3-O7-C8 -53°; P3-O7-C8-C9 -158°; O7-C8-C9-C10 119°,0.67
5,C1-O2-P3-O4 -37°; O2-P3-O5-C6 56°; O2-P3-O7-C8 72°; P3-O7-C8-C9 -178°; O7-C8-C9-C10 125°,0.76

OCNCC(F)(F)F

conformer,shape,relative energy (kcal/mol)
1,H9-O1-C2-N3 -70°; O1-C2-N3-C4 84°; C2-N3-C4-C5 -73°; N3-C4-C5-F6 -52°,0.00
2,H9-O1-C2-N3 75°; O1-C2-N3-C4 55°; C2-N3-C4-C5 168°; N3-C4-C5-F6 56°,0.30
3,H9-O1-C2-N3 52°; O1-C2-N3-C4 76°; C2-N3-C4-C5 84°; N3-C4-C5-F6 176°,0.46
4,H9-O1-C2-N3 -178°; O1-C2-N3-C4 59°; C2-N3-C4-C5 166°; N3-C4-C5-F6 176°,0.62
5,H9-O1-C2-N3 -49°; O1-C2-N3-C4 160°; C2-N3-C4-C5 68°; N3-C4-C5-F6 175°,0.69